**Bonds broken and formed, calculated (gas phase, 298.15 K, bond dissociation enthalpies in kJ/mol, ±2 kJ/mol)**

SC1CCCC(C2CC2)C1 + CCl → CC1CCC(S)CC1C1CC1 + Cl
Broken: C-H in SC1CCCC(C2CC2)C1 416, C-Cl in CCl 350
Formed: C-C in CC1CCC(S)CC1C1CC1 371, H-Cl in Cl 431
ΔH = 766 - 802 = -36 kJ/mol

CC(=O)c1c[nH]c(CO)n1 + C → CO + CC(=O)c1c[nH]c(C)n1
Broken: O-C in CC(=O)c1c[nH]c(CO)n1 344, C-H in C 438
Formed: O-C in CO 384, C-H in CC(=O)c1c[nH]c(C)n1 378
ΔH = 782 - 762 = 20 kJ/mol